Geometry and vibrations of O=C[C@@]1(C(=O)O)CCC[C@@]2(Nc3cc[nH]n3)OCC[C@H]12, C13H17N3O4 (calculated, isolated molecules, Å, at the energy minimum)

37
O=C[C@@]1(C(=O)O)CCC[C@@]2(Nc3cc[nH]n3)OCC[C@H]12
N 0.425 0.060 -0.920
H 1.965 0.728 1.156
H 2.902 0.005 -4.452
H 1.831 -1.654 0.586
H -0.761 3.362 -0.834
H -0.140 0.170 3.293
C -2.381 -0.194 -0.182
C -1.944 1.758 2.389
C 1.459 0.057 1.850
H -1.932 -1.347 -1.995
H -0.249 0.698 -1.314
N 1.678 0.370 -2.870
H 3.170 -2.403 -3.706
H -2.406 0.649 -0.867
H -3.345 -0.252 0.315
O -2.963 1.164 2.629
C 0.990 -1.190 1.098
H -1.743 2.751 2.830
H 0.692 1.704 3.016
H -1.509 -0.765 1.653
C -0.811 1.195 1.535
C -2.018 -1.505 -0.919
H 2.185 -0.230 2.611
C -0.099 -0.803 0.114
C 1.804 -1.749 -2.057
N 2.467 -0.403 -3.648
H -2.735 -2.303 -0.738
C -0.332 2.356 0.676
O -0.756 -1.953 -0.398
H 1.609 -2.620 -1.462
O 0.585 3.080 0.953
C 2.577 -1.666 -3.194
C 1.272 -0.448 -1.904
C 0.313 0.807 2.528
C -1.242 -0.092 0.835
H 0.569 -1.925 1.786
O -1.127 2.583 -0.394

Vibrational wavenumbers, cm⁻¹: 29, 49, 69, 78, 90, 99, 135, 158, 163, 182, 202, 237, 253, 301, 321, 337, 361, 372, 400, 437, 451, 481, 516, 548, 558, 588, 615, 632, 650, 685, 697, 719, 760, 764, 775, 797, 830, 857, 875, 876, 886, 917, 943, 954, 959, 979, 1002, 1018, 1045, 1059, 1068, 1076, 1090, 1112, 1119, 1132, 1150, 1187, 1198, 1210, 1223, 1232, 1252, 1264, 1284, 1307, 1310, 1325, 1350, 1368, 1371, 1373, 1384, 1392, 1400, 1416, 1422, 1485, 1491, 1498, 1501, 1509, 1521, 1529, 1539, 1598, 1775, 1815, 2930, 3035, 3041, 3053, 3056, 3058, 3101, 3103, 3109, 3113, 3118, 3153, 3266, 3292, 3586, 3703, 3751
Zero-point energy: 190.8 kcal/mol
Entropy at 298.15 K (vibrations below 60 cm^-1 counted as 60): 559.1 J/(mol K)
Rotational constants (GHz): 0.616, 0.269, 0.247